# Computed geometry and vibrations of N[C@@H]1C[C@H]2NCO[C@H]12, C5H10N2O (isolated molecules, Å, at the energy minimum)

18
C5H10N2O
N 1.61 0.82 1.29
C 1.29 -0.40 0.59
C 1.29 -0.18 -0.98
C -0.17 0.30 -0.75
N -1.53 0.23 -1.32
C -2.25 0.28 -0.03
O -1.42 -0.29 1.07
C -0.24 -0.63 0.39
H 2.61 0.95 1.35
H 1.26 0.77 2.24
H 1.84 -1.28 0.93
H 1.99 0.55 -1.37
H 1.37 -1.12 -1.52
H -0.07 1.30 -0.34
H -1.67 -0.68 -1.73
H -3.18 -0.27 -0.09
H -2.43 1.32 0.24
H -0.31 -1.67 0.02

Frequencies (harmonic, cm-1): 143, 178, 241, 267, 391, 416, 424, 595, 682, 718, 768, 809, 855, 864, 916, 922, 992, 1017, 1058, 1097, 1113, 1134, 1173, 1202, 1205, 1218, 1243, 1272, 1305, 1336, 1366, 1395, 1406, 1434, 1473, 1490, 1524, 1654, 2973, 3043, 3082, 3083, 3089, 3147, 3155, 3490, 3510, 3597
Zero-point energy: 4.306 eV
Entropy at 298.15 K (vibrations below 60 cm^-1 counted as 60): 343.7 J/(mol K)
Rotational constants (GHz): 3.945, 1.825, 1.482